Bond dissociation enthalpies (computed, isolated molecules, 298.15 K, ±2 kJ/mol)

O=C1CC(C2CC2)CO1

bond	radicals formed	bond dissociation enthalpy (kJ/mol)
C-C	O=C1C[CH]CO1 + [CH]1CC1	409
C-H	O=C1[CH]C(C2CC2)CO1 + hydrogen atom, [H]	401
C-H	O=C1C[C](C2CC2)CO1 + hydrogen atom, [H]	399
C-H	O=C1CC([C]2CC2)CO1 + hydrogen atom, [H]	447
C-H	O=C1CC(C2[CH]C2)CO1 + hydrogen atom, [H]	457
C-H	O=C1CC(C2CC2)[CH]O1 + hydrogen atom, [H]	407

O=C1CC(C2CO2)CO1

bond	radicals formed	bond dissociation enthalpy (kJ/mol)
C-C	O=C1C[CH]CO1 + [CH]1CO1	397
C-H	O=C1[CH]C(C2CO2)CO1 + hydrogen atom, [H]	403
C-H	O=C1C[C](C2CO2)CO1 + hydrogen atom, [H]	402
C-H	O=C1CC([C]2CO2)CO1 + hydrogen atom, [H]	430
C-H	O=C1CC(C2[CH]O2)CO1 + hydrogen atom, [H]	437
C-H	O=C1CC(C2CO2)[CH]O1 + hydrogen atom, [H]	409

O=C1CC(CCO)CO1

bond	radicals formed	bond dissociation enthalpy (kJ/mol)
C-C	O=C1C[CH]CO1 + [CH2]CO	372
C-C	[CH2]C1COC(=O)C1 + [CH2]O	367
C-O	[CH2]CC1COC(=O)C1 + hydroxyl radical, [OH]	396
C-H	O=C1[CH]C(CCO)CO1 + hydrogen atom, [H]	401
C-H	O=C1C[C](CCO)CO1 + hydrogen atom, [H]	406
C-H	O=C1CC([CH]CO)CO1 + hydrogen atom, [H]	419
C-H	O=C1CC(C[CH]O)CO1 + hydrogen atom, [H]	398
O-H	[O]CCC1COC(=O)C1 + hydrogen atom, [H]	441
C-H	O=C1CC(CCO)[CH]O1 + hydrogen atom, [H]	408

O=C1CC(CCl)CO1

bond	radicals formed	bond dissociation enthalpy (kJ/mol)
C-C	O=C1C[CH]CO1 + [CH2]Cl	363
C-Cl	[CH2]C1COC(=O)C1 + chlorine atom, [Cl]	356
C-H	O=C1[CH]C(CCl)CO1 + hydrogen atom, [H]	402
C-H	O=C1C[C](CCl)CO1 + hydrogen atom, [H]	402
C-H	O=C1CC([CH]Cl)CO1 + hydrogen atom, [H]	408
C-H	O=C1CC(CCl)[CH]O1 + hydrogen atom, [H]	409